Geometry of CNc1nc(C)c(N[C@@H]2CCCCO2)n1[C@@H](N)/C=N\O, C12H22N6O2 (computed, isolated molecules, Å, at the energy minimum)

Rotational constants (GHz): 0.487, 0.256, 0.217

42
C12H22N6O2
H 1.3542 -3.1055 1.9798
N -1.1805 1.0747 -0.2005
C 2.9158 -2.5568 -1.0348
H -2.8778 1.5074 -2.2496
C 0.9295 1.6029 -0.5882
H 0.4063 -2.5599 -1.6150
N -2.9454 -1.0039 1.3688
N -0.0358 -0.5496 -1.5990
H 1.0570 -3.9508 0.4715
H -2.0901 4.5849 2.3911
H -3.0158 -0.1727 3.0337
H 0.8370 -0.9333 0.9187
H -0.4591 3.8850 2.5528
H -3.1906 1.3275 0.0440
H -2.3031 2.3189 1.7928
N 0.4017 2.5738 0.2522
C -2.5439 0.6145 -0.4635
N -2.9136 0.5766 -1.8564
H -2.2521 -0.0003 -2.3606
H 2.5714 -3.4523 -1.5700
C -1.2690 4.1136 1.8573
C -2.7811 -0.7466 0.1327
C -0.0186 0.6641 -0.8733
H 2.5589 2.6811 -1.4082
H 3.4866 -3.6645 0.7126
H -2.8395 -1.6054 -0.5225
O 2.1072 -1.4480 -1.3980
C 2.8699 -2.7999 0.4616
H 3.9208 -2.3198 -1.3770
H 0.2310 -0.4018 -2.5641
H 2.5614 0.9449 -1.7979
O -2.8575 0.1665 2.1501
H 3.0235 1.4975 -0.1928
C 0.7340 -1.6577 -1.0794
C 2.3482 1.6819 -1.0291
C 0.5521 -1.8581 0.4128
H -0.4973 -2.0491 0.6325
C 1.4256 -3.0123 0.8964
H -0.8825 4.8075 1.1165
C -0.8456 2.2240 0.4490
N -1.7824 2.9313 1.1813
H 3.2891 -1.9301 0.9714